Calculated reaction enthalpies from bond strengths (gas phase, 298.15 K, bond dissociation enthalpies in kJ/mol, from a machine-learned potential, ±2 kJ/mol):

C#CCOc1cccc(C(C)(C)C)c1 + S (hydrogen sulfide) → CS (methanethiol) + C#CCOc1cccc(C(C)C)c1
Broken: C-C in C#CCOc1cccc(C(C)(C)C)c1 317, S-H in S (hydrogen sulfide) 380
Formed: C-S in CS (methanethiol) 311, C-H in C#CCOc1cccc(C(C)C)c1 363
ΔH = 697 - 674 = 23 kJ/mol

CSC=CCC(F)F + O (water) → OC=CCC(F)F + CS (methanethiol)
Broken: C-S in CSC=CCC(F)F 358, O-H in O (water) 496
Formed: C-O in OC=CCC(F)F 458, S-H in CS (methanethiol) 360
ΔH = 854 - 818 = 36 kJ/mol

CC(C)C1CCC(C(N)=O)CC1 + C (methane) → CC(C)C (isobutane) + NC(=O)C1CCCCC1 (carbamoylcyclohexane)
Broken: C-C in CC(C)C1CCC(C(N)=O)CC1 359, C-H in C (methane) 438
Formed: C-C in CC(C)C (isobutane) 369, C-H in NC(=O)C1CCCCC1 (carbamoylcyclohexane) 415
ΔH = 797 - 784 = 13 kJ/mol

CC(CC1CC1)CC1CC1 + ClCl (chlorine) → CCl (chloromethane) + ClC(CC1CC1)CC1CC1
Broken: C-C in CC(CC1CC1)CC1CC1 370, Cl-Cl in ClCl (chlorine) 242
Formed: C-Cl in CCl (chloromethane) 350, C-Cl in ClC(CC1CC1)CC1CC1 362
ΔH = 612 - 712 = -100 kJ/mol